Enthalpies of isomers of C12H17NO (computed, isolated molecules, 298.15 K, from a machine-learned potential, ±3 kJ/mol)

isomer: enthalpy above the lowest of these (kJ/mol)
CC(=O)N[C@@H](c1ccccc1)C(C)C: 16
CC(C)(C)c1cccc(C(=O)CN)c1: 66
CC(C)c1cccc(C(=O)CCN)c1: 66
Cc1cccc(C(=O)NCC(C)C)c1: 10
CC(C)CC(=O)c1cccc(CN)c1: 72
CC(C)(C)CNC(=O)c1ccccc1: 10
CCCC(=O)c1cccc(N(C)C)c1: 111
CCc1cccc(C(=O)CN(C)C)c1: 126
CC(C)(C)CC(=O)c1cccc(N)c1: 43
CC(=O)C[C@@H](c1ccccc1)N(C)C: 125
CC(C)[C@@H](C)NC(=O)c1ccccc1: 14
CC(C)(C)[C@@H](C(N)=O)c1ccccc1: 0